# Proton affinities, computed (gas phase, 298.15 K, from a machine-learned potential, ±2 kJ/mol)

## CC(=O)C1CCC(N(C)C)C1

{"ion_formed": "CC(=O)C1CCC([NH+](C)C)C1", "atom": "N", "proton_affinity_kj_per_mol": 1014.1}

## CC(=O)C1CCC(S(C)(=O)=O)C1

{"ion_formed": "CC(=[OH+])C1CCC(S(C)(=O)=O)C1", "atom": "O", "proton_affinity_kj_per_mol": 898.0}

## CC(=O)C1CCC(S(C)=O)C1

{"ion_formed": "CC(=O)C1CCC(S(C)=[OH+])C1", "atom": "O", "proton_affinity_kj_per_mol": 950.9}

## CC(=O)C1CCC(c2ccccc2)C1

{"ion_formed": "CC(=[OH+])C1CCC(c2ccccc2)C1", "atom": "O", "proton_affinity_kj_per_mol": 863.7}